Calculated forces (±0.009 eV/Å), one bond to hydrogen stretched or pressed. Atoms in the order of the SMILES, hydrogens last

molecule	bond	relaxed length (Å)	length (Å)	force on H, away from its neighbour (eV/Å)	energy above the relaxed shape (eV)
CN(C)CC(=O)OC[SiH3]	Si9–H20	1.476	1.624	-1.966	0.162
CCCC(=O)/C=C(/O)C#N	O8–H19	0.962	0.845	8.920	0.447
O=C(O)[C@@H]1C=C[C@H](B(O)O)C=C1	C11–H20	1.084	0.997	3.777	0.148
CS(=O)(=O)OCCO	C7–H15	1.091	1.417	-4.435	0.985
C#CCC(=S)OCC=O	C1–H10	1.062	1.167	-3.152	0.184
CC(C)CO/C=C\C(N)=O	C6–H20	1.085	1.193	-2.706	0.162